# Bond dissociation enthalpies (computed, isolated molecules, 298.15 K, some bonds left out, ±1.9 kJ/mol)

## NC(CCO)CCO

bond: radicals formed | bond dissociation enthalpy (kJ/mol)
O-H: NC(CC[O])CCO + hydrogen atom, [H] | 440.1
N-H: [NH]C(CCO)CCO + hydrogen atom, [H] | 424.5
C-H: NC([CH]CO)CCO + hydrogen atom, [H] | 417.9
C-H: N[C](CCO)CCO + hydrogen atom, [H] | 394.7
C-O: [CH2]CC(N)CCO + hydroxyl radical, [OH] | 392.8
C-H: NC(C[CH]O)CCO + hydrogen atom, [H] | 389.2
C-C: [CH2]C(N)CCO + [CH2]O | 363.2
C-N: amino radical, [NH2] + OCC[CH]CCO | 359.2
C-C: N[CH]CCO + [CH2]CO | 353.6

## c1occ2c1CC2

C-H: [c]1occ2c1CC2 + hydrogen atom, [H] | 495.8
C-H: [CH]1Cc2cocc21 + hydrogen atom, [H] | 391.8

## CC(=O)C(=O)C1CC1

C-H: CC(=O)C(=O)C1[CH]C1 + hydrogen atom, [H] | 458.6
C-H: CC(=O)C(=O)[C]1CC1 + hydrogen atom, [H] | 438.7
C-C: CC(=O)[C]=O + [CH]1CC1 | 401.8
C-H: [CH2]C(=O)C(=O)C1CC1 + hydrogen atom, [H] | 398.1
C-C: methyl radical, [CH3] + O=[C]C(=O)C1CC1 | 355.0
C-C: acetyl radical, C[C]=O + O=[C]C1CC1 | 311.3

## OCC=CS

C-H: OC[C]=CS + hydrogen atom, [H] | 455.5
O-H: [O]CC=CS + hydrogen atom, [H] | 443.2
C-H: OCC=[C]S + hydrogen atom, [H] | 438.7
C-C: [CH2]O + [CH]=CS | 408.9
C-S: [CH]=CCO + sulfanyl radical, [SH] | 363.1
S-H: OCC=C[S] + hydrogen atom, [H] | 337.2
C-H: O[CH]C=CS + hydrogen atom, [H] | 330.6
C-O: hydroxyl radical, [OH] + [CH2]C=CS | 320.7

## CCC(CC(C)C)=NO

C-H: [CH2]C(C)CC(CC)=NO + hydrogen atom, [H] | 426.3
C-H: [CH2]CC(CC(C)C)=NO + hydrogen atom, [H] | 424.6
C-H: CCC(C[C](C)C)=NO + hydrogen atom, [H] | 405.7
C-C: CC[C]=NO + [CH2]C(C)C | 402.5
C-C: ethyl radical, [CH2]C + CC(C)C[C]=NO | 399.0
C-C: C[CH]CC(CC)=NO + methyl radical, [CH3] | 370.8
C-H: CCC([CH]C(C)C)=NO + hydrogen atom, [H] | 364.7
C-H: C[CH]C(CC(C)C)=NO + hydrogen atom, [H] | 363.2
O-H: CCC(CC(C)C)=N[O] + hydrogen atom, [H] | 353.5
C-C: methyl radical, [CH3] + [CH2]C(CC(C)C)=NO | 321.0
C-C: [CH2]C(CC)=NO + isopropyl radical, C[CH]C | 314.8
N-O: CCC(=[N])CC(C)C + hydroxyl radical, [OH] | 260.1

## CCOC(=O)C(O)SC

O-H: CCOC(=O)C([O])SC + hydrogen atom, [H] | 443.9
C-H: [CH2]COC(=O)C(O)SC + hydrogen atom, [H] | 430.6
C-O: CC[O] + CSC(O)[C]=O | 426.3
C-H: C[CH]OC(=O)C(O)SC + hydrogen atom, [H] | 411.6
C-H: [CH2]SC(O)C(=O)OCC + hydrogen atom, [H] | 397.0
C-C: methyl radical, [CH3] + [CH2]OC(=O)C(O)SC | 381.6
C-O: ethyl radical, [CH2]C + CSC(O)C([O])=O | 364.0
C-C: CCO[C]=O + CS[CH]O | 359.2
C-H: CCOC(=O)[C](O)SC + hydrogen atom, [H] | 350.9
C-O: CCOC(=O)[CH]SC + hydroxyl radical, [OH] | 345.4
C-S: CCOC(=O)C(O)[S] + methyl radical, [CH3] | 317.0
C-S: CCOC(=O)[CH]O + C[S] | 244.4

## CSCNCC(=O)O

C-O: CSCNC[C]=O + hydroxyl radical, [OH] | 457.6
N-H: CSC[N]CC(=O)O + hydrogen atom, [H] | 406.5
C-H: [CH2]SCNCC(=O)O + hydrogen atom, [H] | 399.2
C-H: CS[CH]NCC(=O)O + hydrogen atom, [H] | 384.9
C-C: [CH2]NCSC + O=[C]O | 363.4
C-H: CSCN[CH]C(=O)O + hydrogen atom, [H] | 343.3
C-N: CSC[NH] + [CH2]C(=O)O | 336.8
C-N: [CH2]SC + [NH]CC(=O)O | 325.6
C-S: methyl radical, [CH3] + O=C(O)CNC[S] | 312.7
C-S: C[S] + [CH2]NCC(=O)O | 285.1